## Tautomeric equilibria, computed (gas phase, 298.15 K, from a machine-learned potential, ±0.4 kcal/mol)

tautomer A: tautomer B | ΔH (A to B) (kcal/mol) | ΔG (A to B) (kcal/mol)
ON=C=C1C=NC=CN1: ON=Cc1cnccn1 | -41.9 | -40.9
O=NC=C1C=NC=CN1: ON=Cc1cnccn1 | -22.9 | -23.3
O=NCc1cnccn1: ON=Cc1cnccn1 | -18.3 | -17.7
CC(=O)C(=O)C(O)OCBr: CC(=O)C(O)C(=O)OCBr | -14.8 | -14.4
CC(O)=C(O)C(=O)OCBr: CC(=O)C(O)C(=O)OCBr | -1.8 | -2.1
C=C(O)C(=O)C(O)OCBr: CC(=O)C(O)C(=O)OCBr | -17.7 | -18.5
CC(=O)C(O)=C(O)OCBr: CC(=O)C(O)C(=O)OCBr | -10.6 | -11.0
CCC=CC(O)=CCN: CCC=CC(=O)CCN | -5.9 | -6.1
CC=CCC(O)=CCN: CCC=CC(=O)CCN | -8.8 | -8.8
CC=CC=C(O)CCN: CCC=CC(=O)CCN | -4.7 | -5.0
CC=CCC(=O)CCN: CCC=CC(=O)CCN | -1.5 | -1.0